# Geometry (calculated, gas phase, Å, at the energy minimum)

15
C4H7ClN2O
H -1.4787 0.4626 0.9924
N -0.2298 -1.2449 0.6271
H -0.9443 1.6215 -1.0982
O 1.6311 -1.6263 2.0305
Cl 0.5920 1.5803 2.4999
C -0.6166 0.1573 0.3998
H 1.4596 0.9486 0.3985
C 0.7172 0.5482 1.0795
H -0.7795 -2.0886 0.6107
H -1.7061 0.0709 -1.4308
H 0.3357 0.5596 -2.7597
H 0.5256 -0.7896 -1.8681
N 0.4057 0.2127 -1.8144
C -0.7906 0.5426 -1.0535
C 0.8786 -0.9550 1.3862
SMILES: NC[C@H]1NC(=O)[C@@H]1Cl